Bonds broken and formed, calculated (gas phase, 298.15 K, bond dissociation enthalpies in kcal/mol, machine-learned potential, ±0.5 kcal/mol):

CC(O)C(O)C1CCC1 + hydrogen, [H][H] -> CC(O)CO + cyclobutane, C1CCC1; broken C-C in CC(O)C(O)C1CCC1 88.5, H-H in hydrogen, [H][H] 104.1; formed C-H in CC(O)CO 96.3, C-H in cyclobutane, C1CCC1 99.8; ΔH 192.6 - 196.1 = -3.5 kcal/mol

CSC=CCN + hydrogen peroxide, OO -> CSC=CC(N)O + water, O; broken C-H in CSC=CCN 75.9, O-O in hydrogen peroxide, OO 50.1; formed C-O in CSC=CC(N)O 76.9, H-O in water, O 118.6; ΔH 126.0 - 195.5 = -69.5 kcal/mol

O=C(O)CC(O)Cl + methane, C -> acetic acid, CC(=O)O + CC(O)Cl; broken C-C in O=C(O)CC(O)Cl 94.0, C-H in methane, C 104.7; formed C-C in acetic acid, CC(=O)O 93.8, C-H in CC(O)Cl 102.4; ΔH 198.7 - 196.2 = 2.5 kcal/mol

NCCC(O)CBr + hydrogen sulfide, S -> OC(CBr)CCS + ammonia, N; broken C-N in NCCC(O)CBr 88.1, S-H in hydrogen sulfide, S 90.9; formed C-S in OC(CBr)CCS 75.2, N-H in ammonia, N 107.2; ΔH 179.0 - 182.4 = -3.4 kcal/mol

OB(O)PCF + methane, C -> CB(O)O + FCP; broken B-P in OB(O)PCF 85.3, C-H in methane, C 104.7; formed B-C in CB(O)O 105.3, P-H in FCP 82.5; ΔH 190.0 - 187.8 = 2.2 kcal/mol

CN(CF)C(=O)CC=O + hydrogen sulfide, S -> O=CCC(=O)S + CNCF; broken C-N in CN(CF)C(=O)CC=O 92.6, S-H in hydrogen sulfide, S 90.9; formed C-S in O=CCC(=O)S 74.4, N-H in CNCF 99.1; ΔH 183.5 - 173.5 = 10.0 kcal/mol